Relaxed molecules: calculated positions (Å); atoms in no particular order

atom x y z
C1 3.202 2.869 -2.000
H2 0.016 2.468 0.626
H3 -3.627 -5.111 0.125
H4 0.710 -0.452 0.053
C5 2.125 3.161 -1.106
H6 -0.111 -1.894 2.026
H7 3.831 3.566 -2.522
C8 -3.101 -4.193 0.036
H9 -0.737 -2.080 -0.385
C10 -0.943 -1.225 2.201
H11 -2.175 -1.320 -1.030
C12 -2.500 -3.153 -0.074
C13 0.162 0.372 0.495
H14 -2.950 -0.872 1.377
C15 -0.954 0.059 1.397
H16 1.764 4.130 -0.806
H17 -1.297 -1.190 3.219
H18 3.917 0.838 -2.592
C19 1.626 1.962 -0.693
C20 3.278 1.518 -2.062
H21 -1.393 0.920 1.884
C22 -1.926 -1.063 1.088
C23 -1.788 -1.880 -0.177
C24 0.540 1.623 0.194
O25 2.327 0.946 -1.275

Bonds of each atom but hydrogen, with their lengths:
C1: C5 1.430, H7 1.074, C20 1.355
C5: C1 1.430, H16 1.077, C19 1.363
C8: H3 1.062, C12 1.206
C10: H6 1.082, C15 1.515, H17 1.078, C22 1.494
C12: C8 1.206, C23 1.462
C13: H4 1.084, C15 1.469, C24 1.341
C15: C10 1.515, C13 1.469, H21 1.082, C22 1.516
C19: C5 1.363, C24 1.443, O25 1.365
C20: C1 1.355, H18 1.073, O25 1.360
C22: C10 1.494, H14 1.081, C15 1.516, C23 1.512
C23: H9 1.090, H11 1.091, C12 1.462, C22 1.512
C24: H2 1.084, C13 1.341, C19 1.443
O25: C19 1.365, C20 1.360

Double bond: C13=C24
Triple bond: C8#C12
Aromatic bonds: C1:C5, C1:C20, C5:C19, C19:O25, C20:O25

SMILES: C#CC[C@H]1C[C@H]1/C=C/c1ccco1

Atoms in the order of the SMILES: C8, C12, C23, C22, C10, C15, C13, C24, C19, C5, C1, C20, O25

atom x y z
O1 -1.019 -1.462 -0.717
C2 -0.601 0.782 2.577
H3 -1.548 0.493 3.022
O4 -0.683 0.510 1.195
H5 -1.196 -1.012 0.119
H6 -0.419 -0.835 -3.088
H7 0.693 1.938 0.635
C8 0.391 0.504 -0.947
H9 1.041 -1.525 -0.688
H10 0.208 0.212 3.042
H11 0.271 -2.261 -2.751
H12 -0.464 1.026 -1.384
H13 1.358 0.331 0.970
H14 -0.428 1.847 2.753
H15 1.292 0.842 -1.458
C16 0.233 -0.988 -1.197
C17 0.513 0.864 0.517
N18 0.358 -1.265 -2.600

Bonds of each atom but hydrogen, with their lengths:
O1: H5 0.966, C16 1.422
C2: H3 1.086, O4 1.411, H10 1.093, H14 1.093
O4: C2 1.411, C17 1.420
C8: H12 1.093, H15 1.090, C16 1.521, C17 1.513
C16: O1 1.422, C8 1.521, H9 1.096, N18 1.436
C17: O4 1.420, H7 1.095, C8 1.513, H13 1.097
N18: H6 1.013, H11 1.011, C16 1.436

SMILES: COCC[C@H](N)O

Atoms in the order of the SMILES: C2, O4, C17, C8, C16, N18, O1

atom x y z
H1 -3.067 -2.327 -3.071
H2 0.162 0.910 -1.773
H3 1.698 3.969 1.474
H4 2.391 2.124 -0.918
C5 -3.345 -2.149 -2.034
H6 -2.608 -2.429 0.573
H7 -0.816 -1.258 1.783
H8 -1.613 -0.283 -2.986
F9 1.792 -2.136 0.626
H10 1.261 3.559 -0.979
C11 0.880 0.627 0.817
C12 -1.999 -1.701 0.052
C13 -1.446 -0.495 -1.937
F14 1.405 -1.966 2.737
C15 -0.185 -0.103 0.089
C16 -2.242 -1.444 -1.295
H17 2.512 0.647 2.142
H18 -3.576 -3.106 -1.570
C19 1.824 0.045 1.568
C20 -0.441 0.177 -1.255
H21 -0.160 2.522 0.755
H22 2.855 2.568 1.484
C23 2.083 -1.418 1.711
C24 0.834 2.107 0.663
F25 3.385 -1.618 1.974
H26 -4.256 -1.550 -2.034
C27 -0.986 -1.043 0.737
C28 1.964 3.007 1.064
C29 1.697 2.764 -0.392

Bonds of each atom but hydrogen, with their lengths:
C5: H1 1.088, C16 1.503, H18 1.088, H26 1.090
F9: C23 1.333
C11: C15 1.482, C19 1.339, C24 1.489
C12: H6 1.083, C16 1.393, C27 1.389
C13: H8 1.083, C16 1.395, C20 1.388
F14: C23 1.346
C15: C11 1.482, C20 1.397, C27 1.395
C16: C5 1.503, C12 1.393, C13 1.395
C19: C11 1.339, H17 1.079, C23 1.493
C20: H2 1.081, C13 1.388, C15 1.397
C23: F9 1.333, F14 1.346, C19 1.493, F25 1.343
C24: C11 1.489, H21 1.081, C28 1.499, C29 1.513
F25: C23 1.343
C27: H7 1.081, C12 1.389, C15 1.395
C28: H3 1.079, H22 1.078, C24 1.499, C29 1.500
C29: H4 1.081, H10 1.080, C24 1.513, C28 1.500

Double bond: C11=C19
Aromatic bonds: C12:C16, C12:C27, C13:C16, C13:C20, C15:C20, C15:C27

SMILES: Cc1ccc(/C(=C\C(F)(F)F)C2CC2)cc1

Atoms in the order of the SMILES: C5, C16, C13, C20, C15, C11, C19, C23, F14, F9, F25, C24, C29, C28, C27, C12

atom x y z
C1 -0.913 -3.392 -2.476
C2 0.430 0.204 1.034
N3 1.208 0.761 1.883
H4 -1.494 3.974 3.415
S5 -1.888 -1.997 -2.344
C6 0.446 -1.925 -1.309
C7 1.369 2.217 1.795
H8 0.345 -0.877 1.104
H9 -1.284 -4.268 -2.980
H10 2.293 2.476 2.307
C11 -0.676 3.483 2.950
C12 -0.674 -1.141 -1.466
H13 1.462 2.552 0.759
H14 -1.620 0.788 -1.668
H15 -0.658 1.895 0.175
C16 -0.399 0.856 0.020
H17 1.075 -3.969 -1.865
H18 1.349 -1.572 -0.835
C19 -0.931 0.227 -1.047
C20 0.306 -3.214 -1.882
C21 0.256 2.924 2.432

Bonds of each atom but hydrogen, with their lengths:
C1: S5 1.707, H9 1.077, C20 1.368
C2: N3 1.279, H8 1.087, C16 1.463
N3: C2 1.279, C7 1.468
S5: C1 1.707, C12 1.726
C6: C12 1.376, H18 1.079, C20 1.418
C7: N3 1.468, H10 1.088, H13 1.093, C21 1.464
C11: H4 1.061, C21 1.204
C12: S5 1.726, C6 1.376, C19 1.454
C16: C2 1.463, H15 1.082, C19 1.348
C19: C12 1.454, H14 1.084, C16 1.348
C20: C1 1.368, C6 1.418, H17 1.078
C21: C7 1.464, C11 1.204

Double bonds: C2=N3, C16=C19
Triple bond: C11#C21
Aromatic bonds: C1:S5, C1:C20, S5:C12, C6:C12, C6:C20

SMILES: C#CC/N=C\C=C/c1cccs1

Atoms in the order of the SMILES: C11, C21, C7, N3, C2, C16, C19, C12, C6, C20, C1, S5